**Computed enthalpies of isomers (isolated molecules, 298.15 K)**

**C11H13NO4 (±0.03 eV)**

isomer: enthalpy above the lowest of these (eV)
- COc1ccc(C/C(CC(=O)O)=N\O)cc1: 1.800
- CC(=O)O[C@H](COc1ccccc1)C(N)=O: 0.000

**C11H16N2O2S2 (±0.012 eV)**

- CS(=O)(=O)[C@H]1CCC[C@H](/C=N\c2cncs2)C1: 0.188
- CS(=O)(=O)[C@H]1CCC[C@@H](/C=N\c2cncs2)C1: 0.176
- CS(=O)(=O)[C@H]1CCC[C@H](/C=N/c2cncs2)C1: 0.000
- CS(=O)(=O)[C@H]1CCC[C@@H](/C=N/c2cncs2)C1: 0.060